Calculated positions (pm) and forces (nN, ±0.014), a distorted molecule. Atoms in the order of the SMILES, hydrogens last

CP(C)[C@H]1CC[C@@H](C#N)CC1:

Energy above the relaxed shape: 66 zJ

atom	x (pm)	y (pm)	z (pm)	Fx (nN)	Fy (nN)	Fz (nN)
C1	-170.4	56.9	-258.7	3.498	-0.214	1.611
P2	-145.3	128.7	-88.7	0.402	-0.157	-1.104
C3	-304.9	76.1	-18.5	2.170	-1.813	3.660
C4	-26.9	1.3	-19.0	-4.370	-1.103	1.547
C5	103.6	5.9	-85.0	3.382	1.593	1.198
C6	199.9	-94.7	-22.9	1.930	-1.505	-1.505
C7	217.9	-77.0	129.6	-1.024	-3.118	-0.983
C8	286.2	46.2	156.8	0.317	0.542	0.703
N9	337.8	146.3	181.8	0.320	0.554	-0.005
C10	78.6	-83.5	196.7	0.742	2.811	0.316
C11	-16.2	22.7	133.5	0.331	-1.061	0.776
H12	-78.5	74.6	-316.6	-0.557	-0.147	0.120
H13	-248.6	107.0	-305.8	-2.225	1.166	-1.286
H14	-187.5	-49.5	-252.5	-0.361	-0.594	-0.103
H15	-385.1	123.9	-65.0	-1.998	1.336	-1.324
H16	-318.0	-33.0	-23.0	-0.054	0.393	-0.183
H17	-305.1	104.0	90.2	-0.266	-0.277	-1.453
H18	-71.2	-100.6	-34.5	0.161	0.929	0.002
H19	147.7	106.6	-68.0	-0.316	-0.535	-0.442
H20	97.6	-8.6	-190.5	-0.106	-0.291	-1.231
H21	301.9	-90.6	-72.9	-1.871	0.163	0.854
H22	162.7	-198.0	-43.2	0.284	1.029	0.525
H23	278.8	-164.0	165.6	-0.502	1.423	-0.241
H24	37.1	-180.1	180.8	-0.378	-1.453	-0.129
H25	92.5	-66.9	304.9	-0.476	-0.098	-0.628
H26	-114.4	17.1	186.5	1.070	0.166	-0.990
H27	26.3	121.7	149.6	-0.106	0.254	0.295